Relaxed molecules: calculated positions (Å); atoms in no particular order

atom x y z
H1 0.216 -2.945 1.191
C2 1.292 1.842 -0.758
H3 0.828 1.105 1.818
O4 -0.180 -0.577 -0.068
H5 -1.754 0.777 0.108
N6 0.034 1.787 -0.033
H7 -0.394 -4.028 -0.090
H8 1.097 1.771 -1.826
H9 1.778 2.794 -0.556
H10 1.019 -2.983 -0.414
O11 -2.223 -1.869 0.316
C12 -0.806 0.741 -0.421
H13 0.688 2.862 1.624
S14 -1.025 -1.841 -0.460
C15 0.080 -3.073 0.122
H16 -0.947 0.728 -1.499
O17 -1.125 -1.922 -1.881
H18 1.973 1.033 -0.471
C19 0.211 1.909 1.404
H20 -0.762 1.888 1.892

Bonds of each atom but hydrogen, with their lengths:
C2: N6 1.453, H8 1.088, H9 1.088, H18 1.096
O4: C12 1.501, S14 1.570
N6: C2 1.453, C12 1.397, C19 1.453
O11: S14 1.428
C12: O4 1.501, H5 1.086, N6 1.397, H16 1.087
S14: O4 1.570, O11 1.428, C15 1.754, O17 1.427
C15: H1 1.085, H7 1.087, H10 1.085, S14 1.754
O17: S14 1.427
C19: H3 1.095, N6 1.453, H13 1.088, H20 1.089

Double bonds: O11=S14, S14=O17

SMILES: CN(C)COS(C)(=O)=O

Atoms in the order of the SMILES: C19, N6, C2, C12, O4, S14, C15, O17, O11


atom x y z
C1 -1.048 -1.152 4.362
H2 0.740 -0.496 5.352
H3 -2.534 0.447 -3.850
H4 2.016 -0.041 0.829
C5 1.062 1.691 -1.165
C6 -1.037 -0.954 1.962
H7 2.140 -0.423 -2.514
C8 0.505 -1.043 -3.757
C9 -1.686 -1.315 3.137
H10 1.057 -1.858 -4.203
C11 -0.811 -0.804 -4.134
C12 0.884 -0.265 3.226
Cl13 1.132 2.616 1.374
H14 -2.683 -1.728 3.097
C15 -1.512 0.250 -3.557
C16 0.239 -0.626 4.403
C17 0.930 -0.017 0.714
C18 0.254 -0.425 1.993
H19 -1.443 1.883 -2.168
H20 2.144 1.559 -1.166
H21 1.883 0.149 3.261
H22 0.860 2.742 -1.375
H23 -1.533 -1.091 1.008
C24 -0.897 1.058 -2.607
H25 0.666 -0.723 -0.077
C26 0.527 1.369 0.228
H27 -0.557 1.469 0.245
C28 1.115 -0.233 -2.803
C29 0.423 0.825 -2.218
H30 -1.286 -1.430 -4.875
H31 -1.549 -1.435 5.277

Bonds of each atom but hydrogen, with their lengths:
C1: C9 1.391, C16 1.391, H31 1.081
C5: H20 1.090, H22 1.091, C26 1.527, C29 1.506
C6: C9 1.390, C18 1.396, H23 1.084
C8: H10 1.081, C11 1.390, C28 1.392
C9: C1 1.391, C6 1.390, H14 1.080
C11: C8 1.390, C15 1.391, H30 1.080
C12: C16 1.390, C18 1.394, H21 1.082
Cl13: C26 1.798
C15: H3 1.081, C11 1.391, C24 1.391
C16: C1 1.391, H2 1.081, C12 1.390
C17: H4 1.092, C18 1.503, H25 1.093, C26 1.523
C18: C6 1.396, C12 1.394, C17 1.503
C24: C15 1.391, H19 1.082, C29 1.396
C26: C5 1.527, Cl13 1.798, C17 1.523, H27 1.089
C28: H7 1.082, C8 1.392, C29 1.393
C29: C5 1.506, C24 1.396, C28 1.393

Aromatic bonds: C1:C9, C1:C16, C6:C9, C6:C18, C8:C11, C8:C28, C11:C15, C12:C16, C12:C18, C15:C24, C24:C29, C28:C29

SMILES: ClC(Cc1ccccc1)Cc1ccccc1

Atoms in the order of the SMILES: Cl13, C26, C5, C29, C28, C8, C11, C15, C24, C17, C18, C6, C9, C1, C16, C12